Effects of one substituent, computed (gas phase, 298.15 K, ±2 kJ/mol):

Bond dissociation enthalpy:

substituent	molecule	product	bond dissociation enthalpy (kJ/mol)
acetyl	CC(=O)CC(=O)c1cccc(-c2ccccc2)c1	CC(=O)C[C]=O + [c]1cccc(-c2ccccc2)c1	417
hydroxymethyl	O=C(CCO)c1cccc(-c2ccccc2)c1	O=[C]CCO + [c]1cccc(-c2ccccc2)c1	415
H	CC(=O)c1cccc(-c2ccccc2)c1	C[C]=O + [c]1cccc(-c2ccccc2)c1	409
dimethylamino	CN(C)CC(=O)c1cccc(-c2ccccc2)c1	CN(C)C[C]=O + [c]1cccc(-c2ccccc2)c1	404
carboxy	O=C(O)CC(=O)c1cccc(-c2ccccc2)c1	O=[C]CC(=O)O + [c]1cccc(-c2ccccc2)c1	417
methoxy	COCC(=O)c1cccc(-c2ccccc2)c1	COC[C]=O + [c]1cccc(-c2ccccc2)c1	407
vinyl	C=CCC(=O)c1cccc(-c2ccccc2)c1	C=CC[C]=O + [c]1cccc(-c2ccccc2)c1	409
nitro	O=C(C[N+](=O)[O-])c1cccc(-c2ccccc2)c1	O=[C]C[N+](=O)[O-] + [c]1cccc(-c2ccccc2)c1	418

substituent	molecule	product	bond dissociation enthalpy (kJ/mol)
acetamido	CC(=O)NC(C)(C)CO	C[C](CO)NC(C)=O + [CH3]	352
amino	CC(C)(N)CO	[CH3] + C[C](N)CO	353
carbamoyl	CC(C)(CO)C(N)=O	[CH3] + C[C](CO)C(N)=O	348
chloro	CC(C)(Cl)CO	[CH3] + C[C](Cl)CO	375
H	CC(C)CO	[CH3] + C[CH]CO	371
cyano	CC(C)(C#N)CO	[CH3] + C[C](C#N)CO	345
hydroxymethyl	CC(C)(CO)CO	[CH3] + C[C](CO)CO	373
acetoxy	CC(=O)OC(C)(C)CO	C[C](CO)OC(C)=O + [CH3]	374

Proton affinity:

substituent	molecule	product	proton affinity (kJ/mol)
trifluoromethoxy	O=CCSSCOC(F)(F)F	O=CCS[SH+]COC(F)(F)F	745
benzyl	O=CCSSCCc1ccccc1	O=CCS[SH+]CCc1ccccc1	827
H	CSSCC=O	C[SH+]SCC=O	814
hydroxymethyl	O=CCSSCCO	O=CCS[SH+]CCO	820
vinyl	C=CCSSCC=O	C=CC[SH+]SCC=O	817
methoxy	COCSSCC=O	COC[SH+]SCC=O	811
cyano	N#CCSSCC=O	N#CC[SH+]SCC=O	761
carbamoyl	NC(=O)CSSCC=O	NC(=O)C[SH+]SCC=O	779